Calculated deprotonation enthalpy by substituent (isolated molecules, 298.15 K, from a machine-learned potential, ±0.5 kcal/mol)

| substituent | molecule | product | deprotonation enthalpy (kcal/mol) |
| --- | --- | --- | --- |
| trifluoromethyl | O=CCC(CC(=O)O)C(F)(F)F | O=CCC([CH-]C(=O)O)C(F)(F)F | 352.1 |
| carboxymethyl | O=CCC(CC(=O)O)CC(=O)O | O=CCC([CH-]C(=O)O)CC(=O)O | 354.4 |
| tert-butyl | CC(C)(C)C(CC=O)CC(=O)O | CC(C)(C)C([CH-]C(=O)O)CC=O | 356.2 |
| 2-oxopropyl | CC(=O)CC(CC=O)CC(=O)O | CC(=O)CC([CH-]C(=O)O)CC=O | 357.5 |
| H | O=CCCCC(=O)O | O=CCC[CH-]C(=O)O | 361.6 |